**Computed geometry of O=C(O)c1nc(/N=C/C#Cc2nnns2)ns1, C7H2N6O2S2 (gas phase, Å, at the energy minimum)**

19
O=C(O)c1nc(/N=C/C#Cc2nnns2)ns1
C 2.8762 -1.0089 -2.2569
N -4.1085 0.6490 3.6299
C -1.3405 0.1348 1.4674
C -3.3699 1.2354 2.7083
C 3.5480 -0.9471 -3.5863
O 2.9941 -0.0769 -4.4303
S 3.3816 -2.0111 -0.9787
S -3.8955 2.8223 2.3988
C 1.4695 -0.5840 -0.6721
H 0.0172 -1.5074 1.1527
N -5.0780 1.4785 4.0674
N 0.3829 0.0973 -0.1213
H 2.2471 0.3474 -3.9807
N -5.1096 2.6433 3.5334
C -2.2797 0.6141 2.0593
C -0.2468 -0.5051 0.8176
O 4.4983 -1.6262 -3.8532
N 1.8353 -0.2790 -1.9507
N 2.1785 -1.4763 -0.0046

Rotational constants (GHz): 1.530, 0.100, 0.095